Conformers of CO[SiH2]C, computed (gas phase, atoms numbered as in the SMILES, hydrogens last, machine-learned potential, ±0.4 kJ/mol)

| conformer | shape | ΔE (kJ/mol) |
| --- | --- | --- |
| 1 | C1-O2-Si3-C4 -180° | 0.0 |
| 2 | C1-O2-Si3-C4 -65° | 2.3 |